Effects of one substituent, calculated (isolated molecules, 298.15 K, machine-learned potential, ±0.6 kcal/mol):

Bond dissociation enthalpy:

substituent	molecule	product	bond dissociation enthalpy (kcal/mol)
aminomethyl	CC(CS(C)(=O)=O)OC(=O)CCN	C[CH]OC(=O)CCN + [CH2]S(C)(=O)=O	91.8
ethyl	CCCC(=O)OC(C)CS(C)(=O)=O	C[CH]OC(=O)CCC + [CH2]S(C)(=O)=O	92.1
H	CC(=O)OC(C)CS(C)(=O)=O	C[CH]OC(C)=O + [CH2]S(C)(=O)=O	92.1
4-fluorophenyl	CC(CS(C)(=O)=O)OC(=O)Cc1ccc(F)cc1	C[CH]OC(=O)Cc1ccc(F)cc1 + [CH2]S(C)(=O)=O	93.0
methoxymethyl	COCCC(=O)OC(C)CS(C)(=O)=O	C[CH]OC(=O)CCOC + [CH2]S(C)(=O)=O	93.3

Hydration of the carbonyl group with O:

substituent	molecule	product	reaction enthalpy (kcal/mol)
methoxycarbonyl	COC(=O)CC(=O)CO	COC(=O)CC(O)(O)CO	-10.4
mercapto	O=C(CO)CS	OCC(O)(O)CS	-10.1
trifluoromethoxy	O=C(CO)COC(F)(F)F	OCC(O)(O)COC(F)(F)F	-8.5
ethyl	CCCC(=O)CO	CCCC(O)(O)CO	-5.8
tert-butyl	CC(C)(C)CC(=O)CO	CC(C)(C)CC(O)(O)CO	-2.4

Proton affinity:

substituent	molecule	product	proton affinity (kcal/mol)
cyano	N#CN1CCOCC1	N#CN1CC[OH+]CC1	181.7
chloro	ClN1CCOCC1	ClN1CC[OH+]CC1	188.2
methoxycarbonyl	COC(=O)N1CCOCC1	COC(=O)N1CC[OH+]CC1	191.8
vinyl	C=CN1CCOCC1	C=CN1CC[OH+]CC1	192.9
benzyl	c1ccc(CN2CCOCC2)cc1	c1ccc(CN2CC[OH+]CC2)cc1	197.6